## Conformers (calculated, gas phase, atoms numbered as in the SMILES, hydrogens last, machine-learned potential, ±0.4 kJ/mol)

### CS[C@@H]1CC[C@H](CCl)CC1

| conformer | shape | relative energy (kJ/mol) |
| --- | --- | --- |
| 1 | C1-S2-C3-C4 -71°; C5-C6-C7-Cl8 65°; S2 on C3 axial; C7 on C6 equatorial | 0.0 |
| 2 | C1-S2-C3-C4 -164°; C5-C6-C7-Cl8 65°; S2 on C3 axial; C7 on C6 equatorial | 0.1 |
| 3 | C1-S2-C3-C4 -71°; C5-C6-C7-Cl8 -63°; S2 on C3 axial; C7 on C6 equatorial | 2.9 |
| 4 | C1-S2-C3-C4 60°; C5-C6-C7-Cl8 64°; S2 on C3 equatorial; C7 on C6 axial | 6.3 |
| 5 | C1-S2-C3-C4 63°; C5-C6-C7-Cl8 -65°; S2 on C3 equatorial; C7 on C6 axial | 17.1 |

### CS[C@@H]1CC[C@@H](CCl)CC1

| conformer | shape | relative energy (kJ/mol) |
| --- | --- | --- |
| 1 | C1-S2-C3-C4 -168°; C5-C6-C7-Cl8 -173°; S2 on C3 equatorial; C7 on C6 equatorial | 0.0 |
| 2 | C1-S2-C3-C4 -168°; C5-C6-C7-Cl8 -64°; S2 on C3 equatorial; C7 on C6 equatorial | 0.2 |
| 3 | C1-S2-C3-C4 61°; C5-C6-C7-Cl8 -65°; S2 on C3 equatorial; C7 on C6 equatorial | 2.3 |
| 4 | C1-S2-C3-C4 -72°; C5-C6-C7-Cl8 -68° | 22.5 |
| 5 | C1-S2-C3-C4 -72°; C5-C6-C7-Cl8 180° | 23.0 |